Computed geometry and vibrations (gas phase, Å, at the energy minimum):

C=Cc1cnccc1S(C)(=O)=O, C8H9NO2S

21
C8H9NO2S
H 2.679 -0.527 1.102
C 2.010 -0.671 0.266
C -1.663 -0.337 -0.623
O 1.243 0.211 2.858
C -0.360 1.853 1.649
C 2.470 -1.118 -0.966
N 1.671 -1.310 -2.017
H -2.168 -0.584 0.301
C -2.350 0.178 -1.646
C -0.214 -0.592 -0.674
H -1.868 0.470 -2.569
H 3.520 -1.331 -1.115
H -0.259 -1.257 -2.712
H 0.515 2.397 1.306
S 0.104 0.185 1.992
H -0.720 2.258 2.593
O -1.073 -0.539 2.373
H -1.151 1.858 0.904
C 0.655 -0.409 0.409
C 0.374 -1.059 -1.857
H -3.417 0.326 -1.574

Frequencies (harmonic, cm-1): 63, 98, 110, 163, 194, 213, 244, 273, 302, 320, 368, 424, 449, 526, 539, 559, 605, 677, 703, 759, 799, 816, 864, 953, 958, 977, 979, 1003, 1037, 1045, 1082, 1108, 1186, 1210, 1222, 1250, 1320, 1330, 1353, 1380, 1435, 1451, 1458, 1464, 1504, 1588, 1619, 1674, 3058, 3151, 3164, 3175, 3176, 3188, 3195, 3221, 3246
Zero-point energy: 420.1 kJ/mol
Entropy at 298.15 K (vibrations below 60 cm^-1 counted as 60): 434.1 J/(mol K)
Rotational constants (GHz): 1.196, 0.789, 0.537

C=Cc1cnccc1SC, C8H9NS

19
C8H9NS
N -0.508 -1.322 -2.214
H -3.322 -1.194 0.672
H 3.047 1.397 0.404
H 0.927 -0.349 -3.319
C 2.272 2.079 0.745
C -0.686 -0.686 0.117
C -2.669 -1.139 1.532
C 0.370 0.230 -0.036
C 0.959 0.346 -1.293
S 0.840 1.184 1.357
H 1.767 1.036 -1.480
C -1.056 -1.431 -1.004
C 0.483 -0.438 -2.336
H -3.111 -1.292 2.505
H 2.644 2.644 1.597
C -1.366 -0.875 1.404
H -1.836 -2.175 -0.899
H 1.998 2.772 -0.047
H -0.754 -0.787 2.295

Frequencies (harmonic, cm-1): 62, 99, 125, 185, 216, 247, 261, 319, 402, 410, 495, 535, 601, 675, 706, 754, 768, 815, 831, 942, 948, 975, 989, 991, 1016, 1045, 1095, 1116, 1207, 1231, 1256, 1323, 1332, 1360, 1438, 1453, 1478, 1491, 1505, 1584, 1617, 1677, 3049, 3142, 3150, 3151, 3157, 3171, 3175, 3222, 3245
Zero-point energy: 395.0 kJ/mol
Entropy at 298.15 K (vibrations below 60 cm^-1 counted as 60): 406.4 J/(mol K)
Rotational constants (GHz): 1.517, 1.071, 0.637

CC(=O)Nc1ccncc1C(=O)O, C8H8N2O3

21
C8H8N2O3
O -2.032 2.593 -1.178
H -0.069 -2.210 1.261
H -3.401 1.072 -0.094
H 3.748 0.386 0.430
O 2.020 -1.967 0.789
H 4.107 -1.135 -0.395
C -0.334 -0.339 0.236
H -1.688 3.350 -1.668
H -2.469 -2.455 1.770
C -1.314 0.602 -0.148
O 0.146 2.142 -1.255
C 3.382 -0.333 -0.303
H 1.149 0.735 -0.614
C -2.123 -1.587 1.224
N 0.989 -0.122 -0.100
N -3.069 -0.708 0.869
C 2.081 -0.917 0.187
C -0.773 -1.461 0.945
H 3.267 0.179 -1.256
C -2.647 0.356 0.198
C -0.971 1.821 -0.899

Frequencies (harmonic, cm-1): 23, 48, 76, 89, 143, 152, 253, 260, 320, 334, 395, 427, 513, 555, 557, 596, 602, 665, 690, 742, 779, 792, 817, 870, 879, 971, 975, 1018, 1023, 1060, 1071, 1125, 1203, 1216, 1267, 1275, 1305, 1350, 1405, 1407, 1445, 1476, 1496, 1512, 1553, 1631, 1648, 1758, 1777, 3056, 3131, 3172, 3182, 3208, 3267, 3503, 3778
Zero-point energy: 417.8 kJ/mol
Entropy at 298.15 K (vibrations below 60 cm^-1 counted as 60): 451.4 J/(mol K)
Rotational constants (GHz): 1.123, 0.672, 0.421

CC(=O)Nc1ccncc1C(C)=O, C9H10N2O2

23
C9H10N2O2
C 3.340 -0.024 -0.272
H 3.940 -0.861 0.068
H -3.230 -2.622 1.896
N 0.404 2.810 -1.356
O -3.219 -0.472 0.541
H -2.470 1.322 -0.395
C -1.411 1.439 -0.544
H -1.455 -2.720 2.016
O 1.614 -1.409 0.544
C -0.529 0.430 -0.143
C 1.894 -0.342 0.010
C 1.233 1.847 -0.970
H -0.180 -1.373 0.680
H -1.573 3.365 -1.445
C -2.296 -2.524 1.354
C 0.854 0.643 -0.365
H 3.647 0.882 0.250
N -0.944 -0.745 0.451
H 3.502 0.134 -1.337
C -0.896 2.581 -1.132
H 2.281 2.040 -1.152
C -2.231 -1.142 0.752
H -2.276 -3.260 0.551

Frequencies (harmonic, cm-1): 40, 48, 77, 92, 139, 152, 189, 256, 258, 313, 335, 398, 420, 480, 546, 554, 599, 619, 621, 688, 765, 774, 820, 867, 878, 956, 966, 982, 1015, 1023, 1051, 1060, 1061, 1116, 1211, 1244, 1266, 1301, 1329, 1353, 1400, 1406, 1447, 1475, 1481, 1491, 1495, 1496, 1553, 1627, 1646, 1708, 1773, 3054, 3055, 3128, 3130, 3167, 3173, 3181, 3192, 3264, 3462
Zero-point energy: 476.5 kJ/mol
Entropy at 298.15 K (vibrations below 60 cm^-1 counted as 60): 461.3 J/(mol K)
Rotational constants (GHz): 1.116, 0.667, 0.420